Electron affinities of radicals, calculated (isolated molecules, 298.15 K, ±0.02 eV)

radical,anion,electron affinity (eV)
[NH]c1ccc(C(O)CC=O)cc1,[NH-]c1ccc(C(O)CC=O)cc1,1.959
Nc1ccc(C(O)[CH]C=O)cc1,Nc1ccc(C(O)[CH-]C=O)cc1,2.350
Nc1ccc(C([O])CC=O)cc1,Nc1ccc(C([O-])CC=O)cc1,2.632